**Calculated conformers (isolated molecules, atoms numbered as in the SMILES, hydrogens last, from a machine-learned potential, ±0.4 kJ/mol)**

C[S@](=O)/C=C\C=C/[C@@H]1CO1:

| conformer | shape | ΔE (kJ/mol) |
| --- | --- | --- |
| 1 | C1-S2-C4-C5 -110°; C4-C5-C6-C7 173°; C6-C7-C8-C9 -149° | 0.0 |
| 2 | C1-S2-C4-C5 -115°; C4-C5-C6-C7 177°; C6-C7-C8-C9 72° | 2.4 |
| 3 | C1-S2-C4-C5 123°; C4-C5-C6-C7 -179°; C6-C7-C8-C9 85° | 3.0 |

C[S@](=O)/C=C/C=C\CCl:

| conformer | shape | ΔE (kJ/mol) |
| --- | --- | --- |
| 1 | C1-S2-C4-C5 117°; C4-C5-C6-C7 180°; C6-C7-C8-Cl9 -117° | 0.0 |
| 2 | C1-S2-C4-C5 120°; C4-C5-C6-C7 179°; C6-C7-C8-Cl9 115° | 0.3 |
| 3 | C1-S2-C4-C5 117°; C4-C5-C6-C7 -41°; C6-C7-C8-Cl9 99° | 6.2 |
| 4 | C1-S2-C4-C5 120°; C4-C5-C6-C7 42°; C6-C7-C8-Cl9 -99° | 6.6 |
| 5 | C1-S2-C4-C5 -119°; C4-C5-C6-C7 -179°; C6-C7-C8-Cl9 107° | 8.1 |

C[S@](=O)/C=C\C=C\CCl:

| conformer | shape | ΔE (kJ/mol) |
| --- | --- | --- |
| 1 | C1-S2-C4-C5 118°; C4-C5-C6-C7 -179°; C6-C7-C8-Cl9 -119° | 0.0 |
| 2 | C1-S2-C4-C5 122°; C4-C5-C6-C7 -178°; C6-C7-C8-Cl9 119° | 0.2 |
| 3 | C1-S2-C4-C5 -115°; C4-C5-C6-C7 177°; C6-C7-C8-Cl9 116° | 1.7 |
| 4 | C1-S2-C4-C5 -115°; C4-C5-C6-C7 176°; C6-C7-C8-Cl9 -120° | 2.8 |
| 5 | C1-S2-C4-C5 -159°; C4-C5-C6-C7 -40°; C6-C7-C8-Cl9 -1° | 13.6 |

C[S@](=O)/C=C/C=C/[S@](C)=O:

| conformer | shape | ΔE (kJ/mol) |
| --- | --- | --- |
| 1 | C1-S2-C4-C5 119°; C4-C5-C6-C7 178°; C6-C7-S8-C9 119° | 0.0 |
| 2 | C1-S2-C4-C5 118°; C4-C5-C6-C7 179°; C6-C7-S8-C9 -121° | 8.7 |
| 3 | C1-S2-C4-C5 117°; C4-C5-C6-C7 -34°; C6-C7-S8-C9 117° | 12.5 |
| 4 | C1-S2-C4-C5 -119°; C4-C5-C6-C7 -177°; C6-C7-S8-C9 -119° | 18.1 |
| 5 | C1-S2-C4-C5 120°; C4-C5-C6-C7 33°; C6-C7-S8-C9 -121° | 19.9 |